## Geometry (computed, gas phase, Å, at the energy minimum)

### C[C@H](O)[C@H](O)CF, C4H9FO2

Rotational constants (GHz): 4.008, 1.778, 1.498

16
C[C@H](O)[C@H](O)CF
F -0.698 0.019 -2.666
H 1.183 -0.849 1.280
C -0.710 0.377 -1.316
H -0.406 1.419 -1.247
C 0.263 -0.523 -0.592
H 1.409 -0.518 -2.158
O 1.051 1.178 0.925
C -0.787 -0.107 1.680
H -0.110 -1.552 -0.623
H -1.727 0.250 -0.952
H -1.294 -1.069 1.622
H -0.548 0.097 2.721
C 0.483 -0.118 0.860
H -1.464 0.673 1.333
H 1.816 1.169 0.342
O 1.539 -0.448 -1.209

### C[C@H](O)[C@@H](O)CF, C4H9FO2

Rotational constants (GHz): 4.781, 1.581, 1.466

16
C[C@H](O)[C@@H](O)CF
C 1.633 -0.866 -0.355
H 0.681 1.507 0.420
H -1.684 2.236 0.592
C 0.281 -0.583 0.249
H 0.317 -0.804 1.321
H -2.218 0.556 0.431
H -1.297 1.055 1.854
C -0.125 0.871 0.048
C -1.413 1.200 0.780
H -0.823 0.499 -1.705
H 2.422 -0.328 0.169
F 1.889 -2.232 -0.229
H -0.370 -2.272 -0.443
O -0.712 -1.377 -0.381
H 1.646 -0.622 -1.414
O -0.227 1.159 -1.337

### C[C@H](O)[C@H](O)CO, C4H10O3

Rotational constants (GHz): 3.145, 2.260, 1.982

17
C[C@H](O)[C@H](O)CO
H -0.318 -0.551 -1.917
H -1.872 0.020 -0.389
C -0.108 0.719 0.650
H 1.168 -0.040 1.866
H -0.906 -1.578 1.699
H 1.756 1.023 -0.325
C 0.410 0.252 -1.804
O -1.163 -1.474 0.779
O 1.526 -0.939 -0.002
H 1.229 0.066 -2.494
H -2.086 0.297 1.342
H 0.802 -1.577 0.032
H -0.355 1.773 0.491
O 0.445 0.593 1.951
H -0.068 1.193 -2.077
C 0.940 0.302 -0.385
C -1.398 -0.081 0.585

### C[C@H](O)[C@@H](O)CO, C4H10O3

Rotational constants (GHz): 4.065, 1.992, 1.725

17
C[C@H](O)[C@@H](O)CO
C 1.308 0.675 -1.507
H -1.208 0.572 -1.403
O -1.904 -0.796 1.250
H 1.278 0.222 1.154
H -1.981 -0.928 0.297
C -0.519 -0.873 1.547
C 0.403 -0.263 -0.736
H -1.259 1.244 1.075
H 1.352 0.379 -2.553
H 2.317 0.657 -1.096
H -0.424 -0.646 2.607
O -0.345 1.416 0.823
H -0.126 -1.878 1.371
C 0.273 0.141 0.732
H 0.793 -1.281 -0.782
H 0.933 1.696 -1.440
O -0.891 -0.335 -1.341

### C[C@H](O)[C@@H](O)Cc1ccccc1, C10H14O2

Rotational constants (GHz): 2.320, 0.453, 0.424

26
C[C@H](O)[C@@H](O)Cc1ccccc1
H 0.257 -1.682 0.362
H -0.544 1.529 -0.975
H -0.653 2.932 3.866
C -1.707 1.883 2.318
H -2.629 2.428 2.463
O 0.902 -0.500 -3.515
H 1.378 -2.933 -3.055
C -0.348 -0.837 0.031
C -0.598 2.166 3.106
H 1.308 0.113 -0.975
H -2.501 0.672 0.731
H 2.243 -2.046 -1.800
C 0.368 -1.178 -2.391
C -1.635 0.894 1.340
C 0.291 -0.221 -1.213
C 1.257 -2.372 -2.131
H 1.447 1.665 3.527
H 0.452 0.349 -3.559
C 0.650 0.469 1.937
H 0.831 -3.035 -1.380
H -0.654 -1.512 -2.611
H 1.570 -0.084 1.793
C 0.582 1.453 2.915
O -0.477 0.883 -1.683
C -0.456 0.176 1.137
H -1.337 -1.211 -0.237

### C[C@H](O)[C@H](O)Oc1ccccc1, C9H12O3

Rotational constants (GHz): 2.186, 0.512, 0.460

24
C[C@H](O)[C@H](O)Oc1ccccc1
C 3.425 1.140 -0.915
C -2.495 -0.796 0.433
H -3.296 -1.108 -0.236
H -1.639 -1.616 1.963
H 0.682 -0.490 -2.076
H 3.732 1.719 1.132
H -3.791 0.369 1.679
C -2.863 0.497 1.127
H 2.827 0.429 -2.847
O -0.207 -0.303 0.488
C 3.065 1.245 0.426
H -1.147 -2.585 -0.386
C 1.846 0.752 0.865
C 2.554 0.528 -1.806
H -2.999 1.296 0.398
C 0.977 0.144 -0.039
C -1.231 -0.688 -0.409
H -2.076 0.798 1.816
H 1.548 0.832 1.901
O -0.952 -1.898 -1.035
C 1.328 0.020 -1.379
H -1.332 0.066 -1.192
O -2.331 -1.874 1.347
H 4.374 1.525 -1.257